## Computed electron affinities of radicals (isolated molecules, 298.15 K, ±0.5 kcal/mol)

radical: anion, electron affinity (kcal/mol)
- CC(C[S])CC(F)(F)F: CC(C[S-])CC(F)(F)F, 54.3
- CC(C[S])CCc1ccccc1: CC(C[S-])CCc1ccccc1, 49.8
- CC(C[S])CN(C)C: CC(C[S-])CN(C)C, 44.4
- CC(C[S])CS: CC(C[S-])CS, 54.6
- CC([CH]S(C)(=O)=O)C[N+](=O)[O-]: CC([CH-]S(C)(=O)=O)C[N+](=O)[O-], 58.7
- [CH2]S(=O)(=O)CC(C)C[N+](=O)[O-]: [CH2-]S(=O)(=O)CC(C)C[N+](=O)[O-], 61.6